Bond lengths and angles (computed, gas phase, atoms numbered as in the SMILES, hydrogens last)

COC(=O)c1cnc(Oc2ncc(F)c(C(C)=O)n2)[nH]1

| bond | length (Å) |
| --- | --- |
| C1-O2 | 1.433 |
| O2-C3 | 1.336 |
| C3=O4 | 1.212 |
| C3-C5 | 1.454 |
| C5:C6 | 1.372 |
| C6:N7 | 1.370 |
| N7:C8 | 1.310 |
| C8-O9 | 1.354 |
| O9-C10 | 1.350 |
| C10:N11 | 1.334 |
| N11:C12 | 1.321 |
| C12:C13 | 1.394 |
| C13-F14 | 1.324 |
| C13:C15 | 1.383 |
| C15-C16 | 1.509 |
| C16-C17 | 1.503 |
| C16=O18 | 1.209 |
| C15:N19 | 1.346 |
| C8:N20 | 1.344 |
| N20:C5 | 1.379 |
| N19:C10 | 1.318 |
| C1-H21 | 1.087 |
| C1-H22 | 1.083 |
| C1-H23 | 1.087 |
| C6-H24 | 1.075 |
| C12-H25 | 1.082 |
| C17-H26 | 1.085 |
| C17-H27 | 1.090 |
| C17-H28 | 1.090 |
| N20-H29 | 1.006 |

| angle | value (degrees) |
| --- | --- |
| C1-O2-C3 | 114.4 |
| O2-C3-O4 | 124.4 |
| O2-C3-C5 | 112.3 |
| O4-C3-C5 | 123.3 |
| C3-C5-C6 | 135.4 |
| C3-C5-N20 | 119.2 |
| C6-C5-N20 | 105.4 |
| C5-C6-N7 | 110.7 |
| C6-N7-C8 | 104.2 |
| N7-C8-O9 | 120.0 |
| N7-C8-N20 | 113.7 |
| O9-C8-N20 | 126.3 |
| C8-O9-C10 | 123.9 |
| O9-C10-N11 | 112.0 |

CC(C)CC(=O)[C@@H](O)S(C)(=O)=O

| bond | length (Å) |
| --- | --- |
| C1-C2 | 1.524 |
| C2-C3 | 1.523 |
| C2-C4 | 1.525 |
| C4-C5 | 1.499 |
| C5=O6 | 1.211 |
| C5-C7 | 1.534 |
| C7-O8 | 1.383 |
| C7-S9 | 1.824 |
| S9-C10 | 1.763 |
| S9=O11 | 1.433 |
| S9=O12 | 1.436 |
| C1-H13 | 1.089 |
| C1-H14 | 1.089 |
| C1-H15 | 1.092 |
| C2-H16 | 1.091 |
| C3-H17 | 1.092 |
| C3-H18 | 1.090 |
| C3-H19 | 1.089 |
| C4-H20 | 1.093 |
| C4-H21 | 1.097 |
| C7-H22 | 1.092 |
| O8-H23 | 0.972 |
| C10-H24 | 1.088 |
| C10-H25 | 1.086 |
| C10-H26 | 1.084 |

| angle | value (degrees) |
| --- | --- |
| C1-C2-C3 | 110.9 |
| C1-C2-C4 | 110.5 |
| C3-C2-C4 | 109.8 |
| C2-C4-C5 | 113.8 |
| C4-C5-O6 | 124.5 |
| C4-C5-C7 | 119.0 |
| O6-C5-C7 | 116.4 |
| C5-C7-O8 | 110.6 |
| C5-C7-S9 | 108.0 |
| O8-C7-S9 | 109.3 |
| C7-S9-C10 | 102.2 |
| C7-S9-O11 | 107.6 |
| C7-S9-O12 | 107.8 |
| C10-S9-O11 | 108.8 |

CN(C)CNC(=O)c1cccc(S)c1

| bond | length (Å) |
| --- | --- |
| C1-N2 | 1.454 |
| N2-C3 | 1.450 |
| N2-C4 | 1.441 |
| C4-N5 | 1.460 |
| N5-C6 | 1.360 |
| C6=O7 | 1.220 |
| C6-C8 | 1.501 |
| C8:C9 | 1.394 |
| C9:C10 | 1.390 |
| C10:C11 | 1.388 |
| C11:C12 | 1.396 |
| C12-S13 | 1.762 |
| C12:C14 | 1.391 |
| C14:C8 | 1.393 |
| C1-H15 | 1.099 |
| C1-H16 | 1.089 |
| C1-H17 | 1.087 |
| C3-H18 | 1.090 |
| C3-H19 | 1.101 |
| C3-H20 | 1.089 |
| C4-H21 | 1.089 |
| C4-H22 | 1.086 |
| N5-H23 | 1.003 |
| C9-H24 | 1.081 |
| C10-H25 | 1.081 |
| C11-H26 | 1.082 |
| S13-H27 | 1.336 |
| C14-H28 | 1.081 |

| angle | value (degrees) |
| --- | --- |
| C1-N2-C3 | 111.1 |
| C1-N2-C4 | 112.7 |
| C3-N2-C4 | 112.5 |
| N2-C4-N5 | 115.9 |
| C4-N5-C6 | 122.1 |
| N5-C6-O7 | 122.8 |
| N5-C6-C8 | 116.0 |
| O7-C6-C8 | 121.2 |
| C6-C8-C9 | 123.5 |
| C6-C8-C14 | 116.5 |
| C9-C8-C14 | 119.9 |
| C8-C9-C10 | 119.7 |
| C9-C10-C11 | 120.5 |
| C10-C11-C12 | 119.9 |